Distorted molecules, calculated positions (Å) and forces (eV/Å, ±0.009). Atoms in the order of the SMILES, hydrogens last

## CP(C)/C=N/C(=O)CC1CC1

Energy above the relaxed shape: 5.310 eV

{"atoms": ["C", "P", "C", "C", "N", "C", "O", "C", "C", "C", "C", "H", "H", "H", "H", "H", "H", "H", "H", "H", "H", "H", "H", "H", "H"],
 "positions": [[-1.426, 2.146, -1.927], [-0.226, 2.63, -0.645], [1.012, 3.544, -1.47], [0.675, 1.101, -0.48], [-0.043, 0.028, -0.841], [0.712, -1.273, -0.768], [1.737, -1.349, -1.108], [-0.081, -2.343, 0.048], [-0.711, -1.911, 1.358], [0.261, -1.726, 2.658], [-0.819, -2.951, 2.497], [-0.965, 1.875, -2.949], [-2.209, 1.552, -1.556], [-1.81, 3.286, -2.25], [1.975, 3.578, -0.822], [0.852, 4.459, -1.644], [1.492, 3.133, -2.522], [1.573, 1.091, -0.005], [0.72, -3.283, 0.298], [-0.911, -2.734, -0.691], [-1.51, -1.091, 1.334], [1.372, -2.178, 2.441], [0.025, -1.037, 3.282], [-1.78, -2.868, 3.134], [-0.366, -3.698, 2.263]],
 "forces": [[1.156, 4.533, -3.105], [-1.177, -0.638, 0.836], [6.006, -6.277, -1.345], [-5.007, -2.722, -1.945], [2.193, 0.865, 0.458], [-13.258, 2.416, 6.725], [13.193, -1.622, -5.013], [0.425, -2.626, -1.115], [0.409, 1.36, 2.203], [1.252, -7.924, -6.92], [-5.142, 11.921, 2.522], [-0.604, -0.393, 1.856], [-0.892, -0.686, 0.118], [0.271, -2.786, 1.018], [-1.604, -0.263, -0.656], [-1.836, 7.086, -1.203], [-1.507, 0.517, 2.364], [2.893, -0.435, 1.149], [-2.185, 2.523, -0.916], [1.506, 0.446, 1.47], [1.206, -1.439, -0.178], [-2.853, 1.707, 0.948], [-0.965, 4.405, 3.933], [2.015, -0.663, -1.136], [4.504, -9.302, -2.069]]}

## COC(=O)c1cc([S@](C)=O)no1

Energy above the relaxed shape: 0.945 eV

{"atoms": ["C", "O", "C", "O", "C", "C", "C", "S", "C", "O", "N", "O", "H", "H", "H", "H", "H", "H", "H"],
 "positions": [[-0.575, 4.032, 1.155], [-0.426, 2.604, 1.182], [-0.571, 2.021, -0.005], [-0.809, 2.587, -1.04], [-0.376, 0.484, 0.213], [-0.455, -0.373, -0.919], [-0.21, -1.578, -0.219], [-0.211, -3.207, -0.963], [1.366, -3.71, -0.266], [-0.022, -2.971, -2.408], [-0.037, -1.39, 1.066], [-0.161, -0.025, 1.261], [-1.57, 4.295, 0.808], [-0.423, 4.355, 2.177], [0.164, 4.472, 0.492], [-0.623, -0.232, -1.97], [1.287, -3.67, 0.819], [1.545, -4.727, -0.605], [2.137, -3.037, -0.632]],
 "forces": [[-0.011, 0.04, 0.082], [-0.032, 0.372, -0.002], [0.269, -1.148, 0.988], [0.137, -0.72, 0.334], [-2.433, 5.904, -11.62], [0.389, -0.028, 2.513], [-0.111, 0.291, -0.554], [0.008, 0.01, 0.048], [-0.002, 0.001, -0.001], [-0.004, -0.011, 0.031], [0.301, -1.639, 0.819], [1.478, -3.385, 7.255], [0.0, -0.003, 0.001], [0.0, 0.02, -0.001], [0.013, 0.0, -0.004], [-0.01, 0.303, 0.117], [0.002, 0.003, 0.006], [0.007, -0.011, -0.007], [0.0, 0.0, -0.004]]}